# Bond dissociation enthalpies, calculated (gas phase, 298.15 K, from a machine-learned potential, ±2 kJ/mol)

## CS(=O)C1C=CCCC1CC#N

bond: radicals formed | bond dissociation enthalpy (kJ/mol)
C-S: C[S]=O + N#CCC1[CH]C=CCC1 | 163
C-S: [CH3] + N#CCC1CCC=CC1[S]=O | 230
C-C: CS(=O)C1[CH]CCC=C1 + [CH2]C#N | 338
C-H: CS(=O)C1C=C[CH]CC1CC#N + [H] | 348
C-H: CS(=O)[C]1C=CCCC1CC#N + [H] | 351
C-H: CS(=O)C1C=CCCC1[CH]C#N + [H] | 390
C-H: CS(=O)C1C=CCC[C]1CC#N + [H] | 400
C-H: CS(=O)C1C=CC[CH]C1CC#N + [H] | 418
C-H: [CH2]S(=O)C1C=CCCC1CC#N + [H] | 420
C-H: CS(=O)C1[C]=CCCC1CC#N + [H] | 457
C-H: CS(=O)C1C=[C]CCC1CC#N + [H] | 459
C-C: [CH2]C1CCC=CC1S(C)=O + [C]#N | 509

## CS(=O)C1C=CCCC1CCO

C-S: C[S]=O + OCCC1[CH]C=CCC1 | 178
C-S: [CH3] + O=[S]C1C=CCCC1CCO | 230
C-H: CS(=O)[C]1C=CCCC1CCO + [H] | 343
C-H: CS(=O)C1C=C[CH]CC1CCO + [H] | 357
C-C: [CH2]C1CCC=CC1S(C)=O + [CH2]O | 375
C-C: CS(=O)C1[CH]CCC=C1 + [CH2]CO | 375
C-H: CS(=O)C1C=CCC[C]1CCO + [H] | 388
C-H: CS(=O)C1C=CCCC1C[CH]O + [H] | 398
C-O: [CH2]CC1CCC=CC1S(C)=O + [OH] | 404
C-H: CS(=O)C1C=CC[CH]C1CCO + [H] | 417
C-H: CS(=O)C1C=CCCC1[CH]CO + [H] | 420
C-H: [CH2]S(=O)C1C=CCCC1CCO + [H] | 425
O-H: CS(=O)C1C=CCCC1CC[O] + [H] | 456
C-H: CS(=O)C1[C]=CCCC1CCO + [H] | 460
C-H: CS(=O)C1C=[C]CCC1CCO + [H] | 461

## CS(=O)C1C=CCCC1CF

C-S: C[S]=O + FCC1[CH]C=CCC1 | 162
C-S: [CH3] + O=[S]C1C=CCCC1CF | 228
C-H: CS(=O)[C]1C=CCCC1CF + [H] | 346
C-H: CS(=O)C1C=C[CH]CC1CF + [H] | 347
C-C: CS(=O)C1[CH]CCC=C1 + [CH2]F | 371
C-H: CS(=O)C1C=CCC[C]1CF + [H] | 397
C-H: CS(=O)C1C=CC[CH]C1CF + [H] | 412
C-H: CS(=O)C1C=CCCC1[CH]F + [H] | 419
C-H: [CH2]S(=O)C1C=CCCC1CF + [H] | 423
C-H: CS(=O)C1[C]=CCCC1CF + [H] | 458
C-H: CS(=O)C1C=[C]CCC1CF + [H] | 460
C-F: [CH2]C1CCC=CC1S(C)=O + [F] | 471

## CS(=O)C1C=CCCC1c1ccc(N)cc1

C-S: C[S]=O + Nc1ccc(C2[CH]C=CCC2)cc1 | 163
C-S: [CH3] + Nc1ccc(C2CCC=CC2[S]=O)cc1 | 226
C-H: CS(=O)[C]1C=CCCC1c1ccc(N)cc1 + [H] | 343
C-H: CS(=O)C1C=C[CH]CC1c1ccc(N)cc1 + [H] | 352
C-H: CS(=O)C1C=CCC[C]1c1ccc(N)cc1 + [H] | 355
N-H: CS(=O)C1C=CCCC1c1ccc([NH])cc1 + [H] | 379
C-H: CS(=O)C1C=CC[CH]C1c1ccc(N)cc1 + [H] | 413
C-C: CS(=O)C1[CH]CCC=C1 + Nc1cc[c]cc1 | 420
C-H: [CH2]S(=O)C1C=CCCC1c1ccc(N)cc1 + [H] | 420
C-N: CS(=O)C1C=CCCC1c1cc[c]cc1 + [NH2] | 437
C-H: CS(=O)C1C=[C]CCC1c1ccc(N)cc1 + [H] | 458
C-H: CS(=O)C1[C]=CCCC1c1ccc(N)cc1 + [H] | 459
C-H: CS(=O)C1C=CCCC1c1[c]cc(N)cc1 + [H] | 468
C-H: CS(=O)C1C=CCCC1c1c[c]c(N)cc1 + [H] | 474

## CSC1C=CCCC1

C-S: C[S] + [CH]1C=CCCC1 | 241
C-S: [CH3] + [S]C1C=CCCC1 | 306
C-H: CS[C]1C=CCCC1 + [H] | 333
C-H: CSC1C=C[CH]CC1 + [H] | 351
C-H: [CH2]SC1C=CCCC1 + [H] | 391
C-H: CSC1[CH]CCC=C1 + [H] | 409
C-H: CSC1C=CC[CH]C1 + [H] | 412
C-H: CSC1C=[C]CCC1 + [H] | 457
C-H: CSC1[C]=CCCC1 + [H] | 462

## CSC1C=CCCC1c1ccccc1

C-S: C[S] + [CH]1C=CCCC1c1ccccc1 | 243
C-S: [CH3] + [S]C1C=CCCC1c1ccccc1 | 308
C-H: CS[C]1C=CCCC1c1ccccc1 + [H] | 334
C-H: CSC1C=C[CH]CC1c1ccccc1 + [H] | 351
C-H: CSC1C=CCC[C]1c1ccccc1 + [H] | 368
C-H: [CH2]SC1C=CCCC1c1ccccc1 + [H] | 392
C-H: CSC1C=CC[CH]C1c1ccccc1 + [H] | 415
C-C: CSC1[CH]CCC=C1 + [c]1ccccc1 | 423
C-H: CSC1C=[C]CCC1c1ccccc1 + [H] | 459
C-H: CSC1[C]=CCCC1c1ccccc1 + [H] | 462
C-H: CSC1C=CCCC1c1[c]cccc1 + [H] | 470
C-H: CSC1C=CCCC1c1c[c]ccc1 + [H] | 470
C-H: CSC1C=CCCC1c1cc[c]cc1 + [H] | 472